Molecules in contact (calculated, gas phase, best geometry found, against the relaxed molecules far apart, ±0.4 kJ/mol):

| pair | interaction energy (kJ/mol) | closest contact |
| --- | --- | --- |
| ClCCl (dichloromethane) with C=C (ethylene) | -12 | H···H 2.76 Å |